## Conformers (calculated, gas phase, atoms numbered as in the SMILES, hydrogens last, ±0.1 kcal/mol)

### CC(=O)O[C@@H](CC(F)(F)F)c1ccc(C#N)cc1

| conformer | shape | relative energy (kcal/mol) |
| --- | --- | --- |
| 1 | C1-C2-O4-C5 179°; C2-O4-C5-C6 158°; O4-C5-C6-C7 -73°; C5-C6-C7-F8 -57°; O4-C5-C11-C12 -55° | 0.00 |
| 2 | C1-C2-O4-C5 177°; C2-O4-C5-C6 159°; O4-C5-C6-C7 -172°; C5-C6-C7-F8 -67°; O4-C5-C11-C12 125° | 0.29 |
| 3 | C1-C2-O4-C5 179°; C2-O4-C5-C6 82°; O4-C5-C6-C7 -179°; C5-C6-C7-F8 -72°; O4-C5-C11-C12 134° | 0.61 |
| 4 | C1-C2-O4-C5 -178°; C2-O4-C5-C6 75°; O4-C5-C6-C7 50°; C5-C6-C7-F8 52°; O4-C5-C11-C12 165° | 1.20 |

### CC(=O)O[C@@H](CC(F)(F)F)c1cccs1

| conformer | shape | relative energy (kcal/mol) |
| --- | --- | --- |
| 1 | C1-C2-O4-C5 177°; C2-O4-C5-C6 154°; O4-C5-C6-C7 -70°; C5-C6-C7-F8 -54°; O4-C5-C11-C12 108° | 0.00 |
| 2 | C1-C2-O4-C5 179°; C2-O4-C5-C6 83°; O4-C5-C6-C7 -177°; C5-C6-C7-F8 51°; O4-C5-C11-C12 124° | 0.82 |
| 3 | C1-C2-O4-C5 176°; C2-O4-C5-C6 157°; O4-C5-C6-C7 -171°; C5-C6-C7-F8 -68°; O4-C5-C11-C12 -59° | 1.65 |
| 4 | C1-C2-O4-C5 179°; C2-O4-C5-C6 83°; O4-C5-C6-C7 -175°; C5-C6-C7-F8 171°; O4-C5-C11-C12 -60° | 1.79 |
| 5 | C1-C2-O4-C5 180°; C2-O4-C5-C6 -59°; O4-C5-C6-C7 -55°; C5-C6-C7-F8 -51°; O4-C5-C11-C12 -89° | 2.04 |

### CC(=O)O[C@@H](CC(F)(F)F)c1ccncc1

| conformer | shape | relative energy (kcal/mol) |
| --- | --- | --- |
| 1 | C1-C2-O4-C5 179°; C2-O4-C5-C6 160°; O4-C5-C6-C7 -71°; C5-C6-C7-F8 -55°; O4-C5-C11-C12 140° | 0.00 |
| 2 | C1-C2-O4-C5 -179°; C2-O4-C5-C6 158°; O4-C5-C6-C7 -71°; C5-C6-C7-F8 -174°; O4-C5-C11-C12 151° | 0.04 |
| 3 | C1-C2-O4-C5 179°; C2-O4-C5-C6 82°; O4-C5-C6-C7 -179°; C5-C6-C7-F8 50°; O4-C5-C11-C12 -47° | 0.81 |
| 4 | C1-C2-O4-C5 -177°; C2-O4-C5-C6 73°; O4-C5-C6-C7 50°; C5-C6-C7-F8 171°; O4-C5-C11-C12 -12° | 1.16 |
| 5 | C1-C2-O4-C5 176°; C2-O4-C5-C6 154°; O4-C5-C6-C7 71°; C5-C6-C7-F8 71°; O4-C5-C11-C12 -24° | 1.96 |

### CC(=O)O[C@@H](CC(F)F)B(O)O

| conformer | shape | relative energy (kcal/mol) |
| --- | --- | --- |
| 1 | C1-C2-O4-C5 -174°; C2-O4-C5-C6 94°; O4-C5-C6-C7 -64°; C5-C6-C7-F8 74°; O4-C5-B10-O11 5° | 0.00 |
| 2 | C1-C2-O4-C5 -179°; C2-O4-C5-C6 -166°; O4-C5-C6-C7 -60°; C5-C6-C7-F8 -62°; O4-C5-B10-O11 141° | 2.77 |
| 3 | C1-C2-O4-C5 179°; C2-O4-C5-C6 81°; O4-C5-C6-C7 59°; C5-C6-C7-F8 60°; O4-C5-B10-O11 179° | 3.38 |
| 4 | C1-C2-O4-C5 176°; C2-O4-C5-C6 -78°; O4-C5-C6-C7 -58°; C5-C6-C7-F8 -180°; O4-C5-B10-O11 46° | 4.29 |

### CC(=O)O[C@@H](CC(F)F)c1ccc(Cl)cc1

| conformer | shape | relative energy (kcal/mol) |
| --- | --- | --- |
| 1 | C1-C2-O4-C5 177°; C2-O4-C5-C6 162°; O4-C5-C6-C7 -63°; C5-C6-C7-F8 -180°; O4-C5-C10-C11 -55° | 0.00 |
| 2 | C1-C2-O4-C5 177°; C2-O4-C5-C6 160°; O4-C5-C6-C7 -179°; C5-C6-C7-F8 178°; O4-C5-C10-C11 -55° | 0.27 |
| 3 | C1-C2-O4-C5 -178°; C2-O4-C5-C6 94°; O4-C5-C6-C7 -62°; C5-C6-C7-F8 75°; O4-C5-C10-C11 134° | 0.82 |
| 4 | C1-C2-O4-C5 179°; C2-O4-C5-C6 83°; O4-C5-C6-C7 176°; C5-C6-C7-F8 177°; O4-C5-C10-C11 133° | 0.88 |
| 5 | C1-C2-O4-C5 176°; C2-O4-C5-C6 106°; O4-C5-C6-C7 -73°; C5-C6-C7-F8 -69°; O4-C5-C10-C11 -46° | 1.57 |

### CC(=O)O[C@@H](CC(F)F)c1ccncc1

| conformer | shape | relative energy (kcal/mol) |
| --- | --- | --- |
| 1 | C1-C2-O4-C5 177°; C2-O4-C5-C6 164°; O4-C5-C6-C7 -61°; C5-C6-C7-F8 -177°; O4-C5-C10-C11 -43° | 0.00 |
| 2 | C1-C2-O4-C5 -177°; C2-O4-C5-C6 95°; O4-C5-C6-C7 -63°; C5-C6-C7-F8 75°; O4-C5-C10-C11 -29° | 0.68 |
| 3 | C1-C2-O4-C5 -177°; C2-O4-C5-C6 76°; O4-C5-C6-C7 60°; C5-C6-C7-F8 -71°; O4-C5-C10-C11 -22° | 1.29 |
| 4 | C1-C2-O4-C5 176°; C2-O4-C5-C6 108°; O4-C5-C6-C7 -74°; C5-C6-C7-F8 -69°; O4-C5-C10-C11 153° | 1.43 |
| 5 | C1-C2-O4-C5 -180°; C2-O4-C5-C6 158°; O4-C5-C6-C7 -78°; C5-C6-C7-F8 -59°; O4-C5-C10-C11 144° | 1.70 |